Calculated positions (Å), relaxed molecules. Atoms in the order of the SMILES, hydrogens last

atom x y z
C1 1.176 -2.059 0.378
O2 0.883 -0.690 0.137
C3 -0.241 -0.466 -0.686
O4 -0.090 -1.030 -1.942
C5 -0.320 1.054 -0.843
C6 0.123 1.805 0.401
C7 1.453 2.490 0.335
O8 -0.571 1.850 1.399
C9 -1.498 -1.130 -0.055
N10 -1.984 -0.576 1.059
O11 -1.950 -2.138 -0.582
H12 1.315 -2.598 -0.559
H13 2.100 -2.074 0.948
H14 0.385 -2.536 0.960
H15 -0.692 -1.794 -1.951
H16 -1.340 1.344 -1.095
H17 0.328 1.302 -1.681
H18 1.671 2.986 1.276
H19 1.454 3.211 -0.483
H20 2.213 1.742 0.109
H21 -2.793 -0.999 1.475
H22 -1.621 0.306 1.403

SMILES: CO[C@](O)(CC(C)=O)C(N)=O


atom x y z
C1 -2.309 -2.552 1.956
S2 -1.755 -1.498 0.608
O3 -2.212 -2.167 -0.640
C4 0.048 -1.864 0.798
N5 0.624 -1.200 1.936
C6 0.747 -1.466 -0.501
C7 0.734 0.016 -0.760
C8 -0.309 0.612 -1.473
C9 -0.342 1.982 -1.683
C10 0.673 2.803 -1.191
N11 0.611 4.190 -1.353
C12 1.722 2.216 -0.482
C13 1.748 0.842 -0.275
H14 -1.910 -2.200 2.906
H15 -2.000 -3.574 1.747
H16 -3.393 -2.486 1.973
H17 0.115 -2.946 0.927
H18 0.205 -1.481 2.810
H19 0.557 -0.193 1.846
H20 1.774 -1.825 -0.427
H21 0.259 -1.997 -1.318
H22 -1.105 -0.009 -1.865
H23 -1.163 2.422 -2.235
H24 0.079 4.487 -2.154
H25 1.506 4.648 -1.321
H26 2.521 2.836 -0.097
H27 2.575 0.402 0.268

SMILES: C[S@](=O)[C@H](N)Cc1ccc(N)cc1


atom x y z
C1 2.146 0.478 -0.401
O2 1.055 -0.240 0.145
C3 -0.176 0.234 -0.327
C4 -1.242 -0.601 0.380
O5 -1.019 -0.652 1.734
Cl6 -1.243 -2.262 -0.344
C7 -2.572 -0.029 0.136
N8 -3.588 0.468 -0.099
H9 2.089 1.536 -0.131
H10 2.163 0.385 -1.488
H11 3.050 0.045 0.014
H12 -0.271 0.125 -1.410
H13 -0.325 1.282 -0.048
H14 -0.065 -0.768 1.840

SMILES: COC[C@](O)(Cl)C#N


atom x y z
O1 3.083 -2.271 1.710
C2 3.056 -1.118 0.874
C3 2.327 -1.383 -0.403
C4 1.273 -0.691 -0.832
O5 0.824 0.420 -0.169
C6 -0.523 0.683 -0.220
C7 -1.478 -0.301 -0.442
C8 -2.826 0.054 -0.446
C9 -3.214 1.367 -0.222
C10 -2.244 2.339 0.011
C11 -0.898 2.002 0.010
H12 2.173 -2.518 1.886
H13 4.100 -0.886 0.674
H14 2.612 -0.266 1.391
H15 2.667 -2.206 -1.016
H16 0.750 -0.922 -1.751
H17 -1.183 -1.330 -0.587
H18 -3.572 -0.710 -0.618
H19 -4.261 1.632 -0.223
H20 -2.535 3.363 0.189
H21 -0.130 2.742 0.183

SMILES: OC/C=C\Oc1ccccc1


atom x y z
Si1 -1.564 -0.456 -1.495
C2 -0.082 -0.280 -0.379
N3 0.898 -1.098 -0.519
O4 1.923 -0.781 0.380
C5 1.406 0.162 1.340
C6 0.188 0.776 0.667
H7 -1.738 0.801 -2.248
H8 -2.766 -0.668 -0.668
H9 -1.355 -1.587 -2.408
H10 2.201 0.868 1.561
H11 1.132 -0.385 2.242
H12 -0.647 0.922 1.348
H13 0.404 1.729 0.180

SMILES: [SiH3]C1=NOCC1


atom x y z
O1 -1.280 -2.385 -1.682
B2 -0.124 -1.962 -2.265
O3 0.274 -2.585 -3.417
C4 0.675 -0.806 -1.600
C5 0.254 -0.202 -0.470
C6 0.969 0.877 0.176
C7 0.591 1.520 1.303
C8 -0.603 1.238 2.066
C9 -0.980 1.879 3.180
Cl10 -0.086 3.168 3.895
H11 -1.686 -3.098 -2.179
H12 1.090 -2.236 -3.774
H13 1.605 -0.451 -2.039
H14 -0.671 -0.547 -0.025
H15 1.892 1.190 -0.300
H16 1.224 2.315 1.677
H17 -1.265 0.450 1.735
H18 -1.880 1.635 3.719

SMILES: OB(O)/C=C/C=C\C=C/Cl